# Deprotonation enthalpies of O=C(CF)C(O)c1cccs1, calculated (isolated molecules, 298.15 K, ±0.5 kcal/mol)

ion formed,atom,deprotonation enthalpy (kcal/mol)
O=C(CF)[C-](O)c1cccs1,C,339.8
O=C([CH-]F)C(O)c1cccs1,C,348.5
O=C(CF)C([O-])c1cccs1,O,350.9